Vibrations, computed (gas phase, harmonic)

**CC[C@]1([N+](=O)[O-])[C@H](F)CO[C@@H]1[C@H](O)c1nnno1, C8H11FN4O5**

Frequencies (harmonic, cm-1): 51, 57, 74, 91, 101, 107, 127, 139, 175, 190, 215, 222, 241, 281, 310, 326, 372, 384, 436, 454, 472, 525, 564, 607, 653, 686, 723, 746, 750, 784, 809, 831, 883, 896, 933, 950, 972, 995, 1008, 1036, 1057, 1079, 1085, 1098, 1120, 1146, 1158, 1181, 1246, 1255, 1265, 1301, 1315, 1330, 1360, 1364, 1381, 1388, 1398, 1411, 1416, 1430, 1432, 1443, 1492, 1509, 1510, 1517, 1591, 1611, 3047, 3071, 3079, 3084, 3114, 3116, 3134, 3136, 3136, 3163, 3774
Zero-point energy: 135.7 kcal/mol
Entropy at 298.15 K (vibrations below 60 cm^-1 counted as 60): 538.7 J/(mol K)
Rotational constants (GHz): 0.749, 0.359, 0.329

**CC[C@]1([N+](=O)[O-])[C@@H](F)CO[C@H]1[C@H](O)c1nnno1, C8H11FN4O5**

Frequencies (harmonic, cm-1): 23, 31, 71, 80, 100, 120, 136, 152, 177, 207, 211, 215, 242, 264, 292, 324, 358, 407, 444, 452, 462, 539, 570, 620, 650, 670, 680, 696, 756, 766, 785, 832, 871, 918, 941, 976, 979, 1030, 1042, 1044, 1063, 1086, 1097, 1105, 1142, 1166, 1183, 1186, 1231, 1247, 1294, 1304, 1332, 1342, 1362, 1372, 1386, 1390, 1393, 1407, 1424, 1430, 1436, 1442, 1483, 1508, 1519, 1520, 1572, 1618, 3009, 3049, 3056, 3065, 3077, 3085, 3106, 3133, 3143, 3148, 3775
Zero-point energy: 135.6 kcal/mol
Entropy at 298.15 K (vibrations below 60 cm^-1 counted as 60): 539.8 J/(mol K)
Rotational constants (GHz): 0.858, 0.269, 0.266

**CC[C@@]1([N+](=O)[O-])[C@H]([C@H](O)c2nnno2)OC[C@H]1F, C8H11FN4O5**

Frequencies (harmonic, cm-1): 20, 38, 60, 78, 100, 112, 119, 152, 161, 209, 215, 227, 248, 268, 301, 336, 378, 388, 449, 454, 464, 510, 586, 643, 663, 681, 699, 721, 759, 782, 801, 820, 873, 903, 948, 973, 979, 1001, 1013, 1036, 1050, 1079, 1085, 1106, 1122, 1160, 1163, 1175, 1239, 1255, 1287, 1306, 1310, 1338, 1351, 1365, 1379, 1388, 1393, 1404, 1415, 1427, 1434, 1438, 1481, 1509, 1512, 1517, 1577, 1614, 3023, 3052, 3076, 3076, 3096, 3117, 3134, 3136, 3142, 3151, 3773
Zero-point energy: 135.6 kcal/mol
Entropy at 298.15 K (vibrations below 60 cm^-1 counted as 60): 542.2 J/(mol K)
Rotational constants (GHz): 0.768, 0.285, 0.273

**NC(=O)CO, C2H5NO2**

Frequencies (harmonic, cm-1): 79, 164, 298, 442, 450, 498, 630, 650, 837, 1044, 1097, 1142, 1267, 1300, 1371, 1489, 1510, 1634, 1771, 3017, 3051, 3613, 3698, 3750
Zero-point energy: 49.8 kcal/mol
Entropy at 298.15 K (vibrations below 60 cm^-1 counted as 60): 316.3 J/(mol K)
Rotational constants (GHz): 10.544, 4.092, 3.003

**N#C[C@H]1[C@@H](NCNC(=O)[C@H]2CCCN2)N[C@@H]2SCCCC[C@H]12, C15H25N5OS**

Frequencies (harmonic, cm-1): 13, 28, 33, 37, 49, 75, 84, 97, 127, 137, 159, 199, 215, 223, 239, 250, 255, 280, 305, 314, 330, 357, 370, 386, 443, 491, 497, 525, 540, 571, 590, 601, 611, 658, 677, 693, 697, 717, 751, 774, 776, 811, 822, 830, 851, 876, 902, 911, 918, 932, 952, 961, 986, 992, 1001, 1009, 1029, 1048, 1052, 1057, 1096, 1105, 1113, 1124, 1134, 1148, 1159, 1161, 1182, 1186, 1202, 1204, 1216, 1224, 1248, 1265, 1278, 1281, 1286, 1296, 1300, 1316, 1322, 1325, 1331, 1346, 1350, 1364, 1369, 1379, 1385, 1386, 1398, 1405, 1414, 1420, 1445, 1469, 1482, 1488, 1491, 1496, 1501, 1501, 1505, 1508, 1519, 1567, 1735, 2290, 3019, 3025, 3030, 3032, 3037, 3042, 3042, 3047, 3051, 3052, 3053, 3062, 3070, 3074, 3076, 3096, 3102, 3104, 3109, 3110, 3119, 3486, 3556, 3571, 3603
Zero-point energy: 256.5 kcal/mol
Entropy at 298.15 K (vibrations below 60 cm^-1 counted as 60): 633.5 J/(mol K)
Rotational constants (GHz): 0.503, 0.133, 0.126